Computed positions (nm), relaxed positions (nm), forces (kJ/mol/nm, ±9) and work on the way back, half of force times distance (kJ/mol), distorted molecules. Atoms in the order of the SMILES, hydrogens last

# CC(C)/C=C/C=C\N(C)C

atom x y z x0 y0 z0 Fx Fy Fz work
C1 0.0042 -0.2615 0.2414 0.0061 -0.2650 0.2490 160 -2083 836 7.0
C2 -0.0657 -0.1313 0.2158 -0.0632 -0.1317 0.2214 3641 1893 3615 14.3
C3 -0.1158 -0.0697 0.3546 -0.1169 -0.0721 0.3514 -3246 -897 -3342 8.2
C4 0.0408 -0.0343 0.1554 0.0306 -0.0362 0.1542 -6098 -2885 -1781 34.9
C5 0.0204 0.0094 0.0338 0.0158 0.0105 0.0292 -647 1175 -3768 10.8
C6 0.1122 0.1014 -0.0369 0.1114 0.1011 -0.0324 1923 -1193 5123 10.9
C7 0.1204 0.1601 -0.1520 0.1151 0.1599 -0.1542 -1145 1219 -2723 5.9
N8 0.0240 0.1599 -0.2547 0.0248 0.1631 -0.2589 1217 354 -370 1.8
C9 -0.1004 0.0830 -0.2508 -0.0967 0.0854 -0.2527 2293 726 -2649 7.6
C10 0.0891 0.1652 -0.3860 0.0838 0.1691 -0.3911 -3019 3834 168 15.0
H11 0.0953 -0.2524 0.3028 0.0928 -0.2501 0.3137 -443 301 195 2.0
H12 0.0474 -0.3051 0.1491 0.0409 -0.3109 0.1566 -745 -6 249 3.4
H13 -0.0654 -0.3364 0.2967 -0.0615 -0.3345 0.2990 1143 993 -1065 1.9
H14 -0.1480 -0.1514 0.1600 -0.1473 -0.1498 0.1538 -2123 37 -2077 5.7
H15 -0.1723 0.0234 0.3325 -0.1691 0.0217 0.3330 308 -507 145 1.0
H16 -0.1880 -0.1405 0.4006 -0.1857 -0.1410 0.4004 513 372 -83 0.5
H17 -0.0415 -0.0460 0.4186 -0.0348 -0.0520 0.4204 2522 488 1968 8.8
H18 0.1156 -0.0037 0.2090 0.1167 -0.0044 0.2126 4047 1399 3037 7.2
H19 -0.0678 -0.0197 -0.0288 -0.0700 -0.0234 -0.0270 705 -116 1106 0.4
H20 0.1989 0.1241 0.0351 0.1959 0.1262 0.0306 -1049 -74 -1210 4.2
H21 0.2029 0.2299 -0.1744 0.2025 0.2204 -0.1753 -418 -631 186 3.0
H22 -0.0805 -0.0206 -0.2557 -0.0782 -0.0227 -0.2543 42 -1376 1 1.5
H23 -0.1570 0.1118 -0.3398 -0.1582 0.1109 -0.3387 -59 -34 233 0.2
H24 -0.1500 0.1071 -0.1664 -0.1520 0.1105 -0.1625 -1741 690 2584 8.0
H25 0.0069 0.2071 -0.4550 0.0098 0.2056 -0.4622 1305 -625 545 0.4
H26 0.1682 0.2420 -0.3835 0.1679 0.2381 -0.3905 -171 -603 -65 1.4
H27 0.1191 0.0750 -0.4230 0.1197 0.0713 -0.4254 1084 -2450 -858 5.9

Sum of the work: 172.0 kJ/mol. Energy above the relaxed shape: 166.6 kJ/mol

# C[Si](C)(C)[C@H](O)CCC#N

atom x y z x0 y0 z0 Fx Fy Fz work
C1 -0.1559 -0.1194 -0.1786 -0.1431 -0.1278 -0.1480 9884 -2965 13195 277.6
Si2 -0.0973 -0.0209 -0.0041 -0.1215 -0.0168 0.0007 -6266 735 -602 75.9
C3 -0.1762 0.1476 -0.0281 -0.1837 0.1554 -0.0351 -776 1715 -5077 27.4
C4 -0.2056 -0.0847 0.1413 -0.2110 -0.0883 0.1483 -1424 -127 2393 12.4
C5 0.0687 -0.0025 0.0501 0.0628 -0.0077 0.0452 4344 -1018 -210 -9.7
O6 0.1032 0.0934 0.1697 0.0820 0.0666 0.1676 -3998 -6559 977 129.2
C7 0.1525 0.0575 -0.0766 0.1472 0.0624 -0.0597 -1564 5706 9172 95.6
C8 0.2927 0.0695 -0.0275 0.2959 0.0665 -0.0226 -1718 -5037 130 5.1
C9 0.3536 -0.0646 -0.0274 0.3519 -0.0681 -0.0114 1457 -3230 2545 24.8
N10 0.3968 -0.1710 0.0057 0.3923 -0.1762 -0.0034 -1270 3071 -1471 1.6
H11 -0.1031 -0.2344 -0.1284 -0.1004 -0.2266 -0.1302 -1123 2774 -1824 10.9
H12 -0.0962 -0.0869 -0.2368 -0.0948 -0.0859 -0.2363 6548 3611 -8126 4.4
H13 -0.2387 -0.1444 -0.1850 -0.2488 -0.1408 -0.1714 -13424 -3057 -1462 52.3
H14 -0.1525 0.2258 0.0417 -0.1597 0.2227 0.0474 -424 187 619 3.0
H15 -0.2880 0.1453 -0.0693 -0.2920 0.1559 -0.0484 1922 -156 1710 13.2
H16 -0.1395 0.2048 -0.1373 -0.1392 0.1961 -0.1259 -255 -1600 2621 21.9
H17 -0.3189 -0.0877 0.1172 -0.3174 -0.0993 0.1268 1778 98 -47 0.5
H18 -0.1801 -0.1942 0.1656 -0.1725 -0.1869 0.1745 -290 1489 121 4.9
H19 -0.2127 -0.0141 0.2519 -0.2022 -0.0238 0.2358 744 -2013 -3152 39.0
H20 0.0997 -0.1251 0.0692 0.1024 -0.1094 0.0580 6 3141 -103 25.2
H21 0.0426 0.0058 0.2381 0.0432 0.0165 0.2395 2628 4273 -1941 22.3
H22 0.1142 0.0030 -0.1470 0.1349 0.0120 -0.1557 -831 -2372 -4991 2.4
H23 0.1132 0.1768 -0.0572 0.1127 0.1652 -0.0713 572 -3064 -1610 29.0
H24 0.3076 0.1210 0.0604 0.3082 0.1168 0.0732 -173 696 1963 11.0
H25 0.3383 0.1136 -0.0980 0.3529 0.1214 -0.0974 3653 3702 -4832 39.7

Sum of the work: 919.8 kJ/mol. Energy above the relaxed shape: 986.2 kJ/mol

# NC1CCCCC1

atom x y z x0 y0 z0 Fx Fy Fz work
N1 -0.1265 0.2239 -0.0248 -0.1148 0.2194 -0.0197 18811 76 -2574 103.3
C2 -0.0563 0.0835 -0.0474 -0.0618 0.0851 -0.0422 -1823 3006 7732 27.5
C3 -0.1128 -0.0126 0.0719 -0.1150 -0.0088 0.0651 -1692 -1014 -5402 18.3
C4 -0.0588 -0.1615 0.0463 -0.0565 -0.1488 0.0502 2432 7026 1740 50.8
C5 0.0872 -0.1477 0.0590 0.0959 -0.1450 0.0532 3268 -756 -2554 20.6
C6 0.1486 -0.0554 -0.0615 0.1502 -0.0500 -0.0531 1659 3424 9359 49.9
C7 0.0893 0.0866 -0.0485 0.0903 0.0893 -0.0376 756 -887 6497 34.6
H8 -0.2084 0.2231 -0.0194 -0.2159 0.2187 -0.0252 -15347 -351 518 56.8
H9 -0.0836 0.2977 -0.0933 -0.0822 0.2825 -0.0918 -1515 -1937 1750 15.0
H10 -0.0795 0.0509 -0.1327 -0.0912 0.0442 -0.1401 -2634 -2791 -6481 48.7
H11 -0.0916 0.0347 0.1606 -0.0883 0.0329 0.1627 581 603 2126 2.6
H12 -0.2256 -0.0192 0.0530 -0.2241 -0.0122 0.0605 1268 381 599 4.5
H13 -0.0982 -0.2130 0.1180 -0.0945 -0.2138 0.1292 -2275 -3588 3716 18.0
H14 -0.0845 -0.1848 -0.0457 -0.0895 -0.1920 -0.0448 -1327 -1472 -4033 6.8
H15 0.1369 -0.2415 0.0320 0.1367 -0.2451 0.0389 -169 -393 300 1.8
H16 0.1329 -0.1249 0.1567 0.1288 -0.1109 0.1518 -680 496 -338 5.7
H17 0.1317 -0.0886 -0.1473 0.1256 -0.0892 -0.1522 -1586 -3217 -6953 22.8
H18 0.2605 -0.0503 -0.0453 0.2590 -0.0449 -0.0474 -1147 -49 -249 1.0
H19 0.1226 0.1513 -0.1159 0.1277 0.1560 -0.1157 1621 2623 -2860 10.0
H20 0.1169 0.1345 0.0653 0.1198 0.1325 0.0584 -200 -1180 -2892 10.9

Sum of the work: 509.7 kJ/mol. Energy above the relaxed shape: 471.8 kJ/mol

# O=C(O)[C@H](NB(O)O)c1ccco1

atom x y z x0 y0 z0 Fx Fy Fz work
O1 0.1351 0.1752 -0.2101 0.1321 0.1737 -0.2056 -926 -1970 581 4.2
C2 0.1076 0.0571 -0.1879 0.1105 0.0573 -0.1851 2402 1821 -1474 1.6
O3 0.1837 -0.0420 -0.2418 0.1823 -0.0423 -0.2390 -2014 -726 1387 3.5
C4 0.0006 0.0067 -0.0995 0.0007 0.0048 -0.0947 42 -1165 1493 4.7
N5 -0.0937 0.1085 -0.0746 -0.0981 0.1076 -0.0752 -3356 -1823 1025 7.9
B6 -0.2324 0.0914 -0.0269 -0.2297 0.0879 -0.0265 2870 -2093 -60 7.5
O7 -0.2726 -0.0334 0.0202 -0.2756 -0.0321 0.0219 -4028 4244 -1485 7.5
O8 -0.3130 0.1969 -0.0263 -0.3153 0.1947 -0.0300 -1485 619 200 0.7
C9 0.0632 -0.0437 0.0307 0.0628 -0.0453 0.0322 907 -5 1053 0.6
C10 0.1741 -0.0131 0.1078 0.1732 -0.0129 0.1037 -402 1160 -2535 5.5
C11 0.1701 -0.0949 0.2199 0.1701 -0.0945 0.2216 1169 435 969 0.9
C12 0.0604 -0.1671 0.2122 0.0581 -0.1698 0.2126 -1962 -1884 976 5.0
O13 -0.0082 -0.1393 0.1008 -0.0090 -0.1418 0.0972 -500 319 -1524 2.5
H14 0.2512 -0.0030 -0.2926 0.2512 -0.0010 -0.2926 1234 947 -925 0.9
H15 -0.0412 -0.0853 -0.1429 -0.0433 -0.0818 -0.1450 -148 387 -215 1.1
H16 -0.0681 0.1967 -0.0999 -0.0667 0.1997 -0.1011 1032 2550 -848 5.1
H17 -0.2105 -0.0920 0.0418 -0.2066 -0.0956 0.0420 3769 -3290 1163 13.4
H18 -0.3992 0.1723 0.0109 -0.3996 0.1726 0.0098 468 277 -201 0.1
H19 0.2486 0.0613 0.0796 0.2472 0.0602 0.0765 -210 -336 196 0.0
H20 0.2380 -0.0965 0.3000 0.2418 -0.0966 0.3016 681 -29 659 1.8
H21 0.0131 -0.2419 0.2776 0.0138 -0.2447 0.2757 458 560 -438 -0.2

Sum of the work: 74.3 kJ/mol. Energy above the relaxed shape: 72.3 kJ/mol

# C=C(C)C(=O)CCC(=O)CC(C)=O

atom x y z x0 y0 z0 Fx Fy Fz work
C1 0.1022 0.0876 0.3425 0.1154 0.0839 0.3335 -957 -616 -4408 14.7
C2 0.0767 -0.0104 0.2432 0.0824 -0.0142 0.2488 -638 1182 3054 4.5
C3 0.0979 -0.1529 0.2643 0.1071 -0.1590 0.2775 3456 242 5393 50.8
C4 0.0097 0.0154 0.1149 0.0186 0.0160 0.1176 2186 -5683 -2081 5.2
O5 0.0036 -0.0913 0.0292 -0.0081 -0.0751 0.0412 -539 5474 3721 69.8
C6 -0.0015 0.1530 0.0840 -0.0124 0.1594 0.0796 -5820 3062 -1284 44.3
C7 -0.1053 0.1573 -0.0730 -0.0846 0.1646 -0.0536 5252 4255 5611 124.3
C8 -0.0019 0.1151 -0.1577 0.0021 0.1126 -0.1661 2891 -4526 -4486 30.3
O9 0.1217 0.1037 -0.1706 0.1228 0.1214 -0.1637 -2249 2223 2094 25.7
C10 -0.0741 0.0326 -0.2693 -0.0709 0.0501 -0.2833 6971 9085 -4881 124.8
C11 -0.1232 -0.0803 -0.2368 -0.1285 -0.0851 -0.2420 -9222 -10262 1283 45.7
C12 -0.0319 -0.1971 -0.2614 -0.0339 -0.2014 -0.2475 302 -600 8341 59.0
O13 -0.2576 -0.1034 -0.2098 -0.2440 -0.0949 -0.2076 6414 1406 -760 48.8
H14 0.1577 0.0760 0.4319 0.1622 0.0617 0.4284 170 -474 585 2.7
H15 0.0813 0.1886 0.3040 0.0973 0.1880 0.3108 145 -304 904 4.3
H16 0.1785 -0.1817 0.2051 0.1722 -0.2022 0.2016 551 -1293 -1612 14.3
H17 0.0123 -0.2114 0.2765 0.0138 -0.2150 0.2742 -1057 -1010 -577 1.7
H18 0.1615 -0.1691 0.3788 0.1531 -0.1713 0.3752 -1938 626 -2755 12.4
H19 0.0895 0.2068 0.0850 0.0817 0.2144 0.0740 1002 257 -819 1.6
H20 -0.0684 0.2171 0.1612 -0.0724 0.2055 0.1581 1210 -1790 -1475 10.2
H21 -0.1252 0.2621 -0.0683 -0.1106 0.2678 -0.0786 -253 656 -575 3.0
H22 -0.1850 0.1013 -0.0496 -0.1774 0.1075 -0.0508 -2557 -2347 19 -17.0
H23 0.0067 0.0402 -0.3652 0.0000 0.0386 -0.3651 -1449 -1269 2600 6.0
H24 -0.1294 0.1070 -0.3099 -0.1544 0.1138 -0.3125 -3134 1799 -757 46.3
H25 0.0754 -0.1718 -0.1932 0.0605 -0.1746 -0.2003 -2792 -901 -2575 31.2
H26 -0.0295 -0.2334 -0.3544 -0.0135 -0.2255 -0.3519 762 -564 -3658 -0.7
H27 -0.0864 -0.2834 -0.2018 -0.0780 -0.2872 -0.1977 1291 1374 -903 1.0

Sum of the work: 764.8 kJ/mol. Energy above the relaxed shape: 836.9 kJ/mol